Bond dissociation enthalpies (computed, gas phase, 298.15 K, from a machine-learned potential, ±0.5 kcal/mol):

NCC(=O)C=CCF

{"bond": "C-N", "radicals_formed": "amino radical ([NH2]) + [CH2]C(=O)C=CCF", "bond_dissociation_enthalpy_kcal_per_mol": 80.2}
{"bond": "C-C", "radicals_formed": "[CH2]N + O=[C]C=CCF", "bond_dissociation_enthalpy_kcal_per_mol": 77.5}
{"bond": "C-C", "radicals_formed": "NC[C]=O + [CH]=CCF", "bond_dissociation_enthalpy_kcal_per_mol": 96.7}
{"bond": "C-C", "radicals_formed": "[CH]=CC(=O)CN + [CH2]F", "bond_dissociation_enthalpy_kcal_per_mol": 102.3}
{"bond": "C-F", "radicals_formed": "[CH2]C=CC(=O)CN + fluorine atom ([F])", "bond_dissociation_enthalpy_kcal_per_mol": 94.4}
{"bond": "N-H", "radicals_formed": "[NH]CC(=O)C=CCF + hydrogen atom ([H])", "bond_dissociation_enthalpy_kcal_per_mol": 100.3}
{"bond": "C-H", "radicals_formed": "N[CH]C(=O)C=CCF + hydrogen atom ([H])", "bond_dissociation_enthalpy_kcal_per_mol": 74.4}
{"bond": "C-H", "radicals_formed": "NCC(=O)[C]=CCF + hydrogen atom ([H])", "bond_dissociation_enthalpy_kcal_per_mol": 110.6}
{"bond": "C-H", "radicals_formed": "NCC(=O)C=[C]CF + hydrogen atom ([H])", "bond_dissociation_enthalpy_kcal_per_mol": 110.0}
{"bond": "C-H", "radicals_formed": "NCC(=O)C=C[CH]F + hydrogen atom ([H])", "bond_dissociation_enthalpy_kcal_per_mol": 81.1}

NCCC(=O)C=CF

{"bond": "C-N", "radicals_formed": "amino radical ([NH2]) + [CH2]CC(=O)C=CF", "bond_dissociation_enthalpy_kcal_per_mol": 86.7}
{"bond": "C-C", "radicals_formed": "[CH2]N + [CH2]C(=O)C=CF", "bond_dissociation_enthalpy_kcal_per_mol": 77.9}
{"bond": "C-C", "radicals_formed": "[CH2]CN + O=[C]C=CF", "bond_dissociation_enthalpy_kcal_per_mol": 85.3}
{"bond": "C-C", "radicals_formed": "NCC[C]=O + [CH]=CF", "bond_dissociation_enthalpy_kcal_per_mol": 99.8}
{"bond": "C-F", "radicals_formed": "[CH]=CC(=O)CCN + fluorine atom ([F])", "bond_dissociation_enthalpy_kcal_per_mol": 123.5}
{"bond": "N-H", "radicals_formed": "[NH]CCC(=O)C=CF + hydrogen atom ([H])", "bond_dissociation_enthalpy_kcal_per_mol": 100.9}
{"bond": "C-H", "radicals_formed": "N[CH]CC(=O)C=CF + hydrogen atom ([H])", "bond_dissociation_enthalpy_kcal_per_mol": 92.0}
{"bond": "C-H", "radicals_formed": "NC[CH]C(=O)C=CF + hydrogen atom ([H])", "bond_dissociation_enthalpy_kcal_per_mol": 93.2}
{"bond": "C-H", "radicals_formed": "NCCC(=O)[C]=CF + hydrogen atom ([H])", "bond_dissociation_enthalpy_kcal_per_mol": 114.1}
{"bond": "C-H", "radicals_formed": "NCCC(=O)C=[C]F + hydrogen atom ([H])", "bond_dissociation_enthalpy_kcal_per_mol": 112.3}

O=C(C=CC1CO1)CF

{"bond": "C-C", "radicals_formed": "O=[C]CF + [CH]=CC1CO1", "bond_dissociation_enthalpy_kcal_per_mol": 98.3}
{"bond": "C-C", "radicals_formed": "[CH]=CC(=O)CF + [CH]1CO1", "bond_dissociation_enthalpy_kcal_per_mol": 109.2}
{"bond": "C-C", "radicals_formed": "O=[C]C=CC1CO1 + [CH2]F", "bond_dissociation_enthalpy_kcal_per_mol": 83.3}
{"bond": "C-F", "radicals_formed": "[CH2]C(=O)C=CC1CO1 + fluorine atom ([F])", "bond_dissociation_enthalpy_kcal_per_mol": 103.6}
{"bond": "C-H", "radicals_formed": "O=C([C]=CC1CO1)CF + hydrogen atom ([H])", "bond_dissociation_enthalpy_kcal_per_mol": 110.1}
{"bond": "C-H", "radicals_formed": "O=C(C=[C]C1CO1)CF + hydrogen atom ([H])", "bond_dissociation_enthalpy_kcal_per_mol": 110.4}
{"bond": "C-H", "radicals_formed": "O=C(C=C[C]1CO1)CF + hydrogen atom ([H])", "bond_dissociation_enthalpy_kcal_per_mol": 87.0}
{"bond": "C-H", "radicals_formed": "O=C(C=CC1[CH]O1)CF + hydrogen atom ([H])", "bond_dissociation_enthalpy_kcal_per_mol": 104.2}
{"bond": "C-H", "radicals_formed": "O=C([CH]F)C=CC1CO1 + hydrogen atom ([H])", "bond_dissociation_enthalpy_kcal_per_mol": 90.5}

O=C(C=CCCO)CF

{"bond": "C-C", "radicals_formed": "O=[C]CF + [CH]=CCCO", "bond_dissociation_enthalpy_kcal_per_mol": 97.5}
{"bond": "C-C", "radicals_formed": "[CH]=CC(=O)CF + [CH2]CO", "bond_dissociation_enthalpy_kcal_per_mol": 103.4}
{"bond": "C-C", "radicals_formed": "[CH2]C=CC(=O)CF + [CH2]O", "bond_dissociation_enthalpy_kcal_per_mol": 68.9}
{"bond": "C-O", "radicals_formed": "[CH2]CC=CC(=O)CF + hydroxyl radical ([OH])", "bond_dissociation_enthalpy_kcal_per_mol": 94.8}
{"bond": "C-C", "radicals_formed": "O=[C]C=CCCO + [CH2]F", "bond_dissociation_enthalpy_kcal_per_mol": 82.5}
{"bond": "C-F", "radicals_formed": "[CH2]C(=O)C=CCCO + fluorine atom ([F])", "bond_dissociation_enthalpy_kcal_per_mol": 103.4}
{"bond": "C-H", "radicals_formed": "O=C([C]=CCCO)CF + hydrogen atom ([H])", "bond_dissociation_enthalpy_kcal_per_mol": 108.3}
{"bond": "C-H", "radicals_formed": "O=C(C=[C]CCO)CF + hydrogen atom ([H])", "bond_dissociation_enthalpy_kcal_per_mol": 106.8}
{"bond": "C-H", "radicals_formed": "O=C(C=C[CH]CO)CF + hydrogen atom ([H])", "bond_dissociation_enthalpy_kcal_per_mol": 83.4}
{"bond": "C-H", "radicals_formed": "O=C(C=CC[CH]O)CF + hydrogen atom ([H])", "bond_dissociation_enthalpy_kcal_per_mol": 92.5}
{"bond": "O-H", "radicals_formed": "[O]CCC=CC(=O)CF + hydrogen atom ([H])", "bond_dissociation_enthalpy_kcal_per_mol": 105.9}
{"bond": "C-H", "radicals_formed": "O=C([CH]F)C=CCCO + hydrogen atom ([H])", "bond_dissociation_enthalpy_kcal_per_mol": 90.4}

O=C(C=CCO)CCl

{"bond": "C-C", "radicals_formed": "O=[C]CCl + [CH]=CCO", "bond_dissociation_enthalpy_kcal_per_mol": 96.6}
{"bond": "C-C", "radicals_formed": "[CH]=CC(=O)CCl + [CH2]O", "bond_dissociation_enthalpy_kcal_per_mol": 98.9}
{"bond": "C-O", "radicals_formed": "[CH2]C=CC(=O)CCl + hydroxyl radical ([OH])", "bond_dissociation_enthalpy_kcal_per_mol": 76.0}
{"bond": "C-C", "radicals_formed": "O=[C]C=CCO + [CH2]Cl", "bond_dissociation_enthalpy_kcal_per_mol": 79.5}
{"bond": "C-Cl", "radicals_formed": "[CH2]C(=O)C=CCO + chlorine atom ([Cl])", "bond_dissociation_enthalpy_kcal_per_mol": 76.0}
{"bond": "C-H", "radicals_formed": "O=C([C]=CCO)CCl + hydrogen atom ([H])", "bond_dissociation_enthalpy_kcal_per_mol": 110.0}
{"bond": "C-H", "radicals_formed": "O=C(C=[C]CO)CCl + hydrogen atom ([H])", "bond_dissociation_enthalpy_kcal_per_mol": 107.3}
{"bond": "C-H", "radicals_formed": "O=C(C=C[CH]O)CCl + hydrogen atom ([H])", "bond_dissociation_enthalpy_kcal_per_mol": 67.2}
{"bond": "O-H", "radicals_formed": "[O]CC=CC(=O)CCl + hydrogen atom ([H])", "bond_dissociation_enthalpy_kcal_per_mol": 105.8}
{"bond": "C-H", "radicals_formed": "O=C([CH]Cl)C=CCO + hydrogen atom ([H])", "bond_dissociation_enthalpy_kcal_per_mol": 89.4}

O=C(C=CCO)CS

{"bond": "C-C", "radicals_formed": "O=[C]CS + [CH]=CCO", "bond_dissociation_enthalpy_kcal_per_mol": 97.0}
{"bond": "C-C", "radicals_formed": "[CH]=CC(=O)CS + [CH2]O", "bond_dissociation_enthalpy_kcal_per_mol": 98.3}
{"bond": "C-O", "radicals_formed": "[CH2]C=CC(=O)CS + hydroxyl radical ([OH])", "bond_dissociation_enthalpy_kcal_per_mol": 76.5}
{"bond": "C-C", "radicals_formed": "O=[C]C=CCO + [CH2]S", "bond_dissociation_enthalpy_kcal_per_mol": 76.8}
{"bond": "C-S", "radicals_formed": "[CH2]C(=O)C=CCO + sulfanyl radical ([SH])", "bond_dissociation_enthalpy_kcal_per_mol": 68.4}
{"bond": "C-H", "radicals_formed": "O=C([C]=CCO)CS + hydrogen atom ([H])", "bond_dissociation_enthalpy_kcal_per_mol": 109.8}
{"bond": "C-H", "radicals_formed": "O=C(C=[C]CO)CS + hydrogen atom ([H])", "bond_dissociation_enthalpy_kcal_per_mol": 106.9}
{"bond": "C-H", "radicals_formed": "O=C(C=C[CH]O)CS + hydrogen atom ([H])", "bond_dissociation_enthalpy_kcal_per_mol": 67.5}
{"bond": "O-H", "radicals_formed": "[O]CC=CC(=O)CS + hydrogen atom ([H])", "bond_dissociation_enthalpy_kcal_per_mol": 105.7}
{"bond": "C-H", "radicals_formed": "O=C([CH]S)C=CCO + hydrogen atom ([H])", "bond_dissociation_enthalpy_kcal_per_mol": 80.7}
{"bond": "S-H", "radicals_formed": "O=C(C=CCO)C[S] + hydrogen atom ([H])", "bond_dissociation_enthalpy_kcal_per_mol": 87.5}